Distorted molecules: calculated forces (eV/Å, ±0.009) and positions (Å); atoms in the order of the SMILES, hydrogens last

O=NOc1ccc(O)cc1

Energy above the relaxed shape: 0.32 eV

O1: force (2.41, 0.11, -0.03); at (-4.07, -0.60, 1.25)
N2: force (-2.33, 0.04, -0.52); at (-2.88, -0.56, 1.22)
O3: force (-1.28, -0.40, 0.57); at (-2.42, -0.15, -0.15)
C4: force (-0.39, 0.14, 0.22); at (-1.07, -0.09, -0.16)
C5: force (-0.22, 3.01, 2.42); at (-0.41, 0.76, 0.67)
C6: force (-1.02, -0.74, 0.26); at (0.97, 0.93, 0.60)
C7: force (1.55, 0.21, -0.75); at (1.66, 0.11, -0.26)
O8: force (0.08, 0.55, 0.73); at (3.03, 0.17, -0.38)
C9: force (-0.23, -1.21, -0.67); at (1.01, -0.75, -1.12)
C10: force (0.80, -1.19, -1.36); at (-0.37, -0.86, -1.05)
H11: force (1.00, -1.49, -1.53); at (-1.00, 1.45, 1.41)
H12: force (0.23, 0.53, 0.40); at (1.49, 1.58, 1.26)
H13: force (-0.32, -0.62, -0.63); at (3.37, 0.82, 0.27)
H14: force (-0.47, 0.73, 0.63); at (1.59, -1.40, -1.81)
H15: force (0.19, 0.35, 0.25); at (-0.91, -1.56, -1.69)

O=CBC[SiH3]

Energy above the relaxed shape: 3.08 eV

O1: force (-4.08, 2.19, 3.03); at (0.92, 0.72, -1.97)
C2: force (4.07, -0.21, -13.82); at (-0.17, 1.33, -1.43)
B3: force (0.40, 0.54, 9.57); at (-0.34, 1.09, -0.10)
C4: force (2.89, 2.09, 2.40); at (-0.97, -0.15, 0.62)
Si5: force (3.91, 4.57, -3.57); at (0.43, -1.45, 0.88)
H6: force (0.81, -1.11, 3.36); at (-0.73, 1.92, -2.41)
H7: force (-1.07, -1.68, -1.16); at (0.22, 2.08, 0.63)
H8: force (-2.71, -1.62, -1.09); at (-1.47, -0.58, -0.16)
H9: force (-0.22, -0.64, -2.07); at (-1.32, 0.11, 1.69)
H10: force (-1.91, -0.84, -0.51); at (1.80, -0.77, 1.48)
H11: force (-1.42, -3.38, 2.52); at (0.04, -2.44, 1.63)
H12: force (-0.67, 0.08, 1.35); at (0.92, -1.86, -0.55)

C=CO[C@@H](/C=C\C=O)C(C)(C)C

Energy above the relaxed shape: 1.19 eV

C1: force (0.03, 0.00, 0.01); at (-2.48, -1.55, 1.13)
C2: force (-0.03, 0.04, -0.01); at (-1.32, -1.58, 1.78)
O3: force (-0.17, 0.53, -0.09); at (-0.15, -0.98, 1.44)
C4: force (0.17, -2.19, -1.65); at (-0.15, -0.21, 0.24)
C5: force (4.48, 1.32, 9.07); at (-0.83, 1.04, 0.37)
C6: force (-3.54, 2.01, -3.88); at (-1.65, 1.82, -0.17)
C7: force (-0.57, 0.43, -0.55); at (-2.24, 1.40, -1.46)
O8: force (0.04, 0.06, 0.12); at (-1.90, 0.43, -2.11)
C9: force (0.03, 0.09, -0.04); at (1.32, -0.09, -0.22)
C10: force (0.01, -0.01, 0.01); at (1.85, -1.50, -0.49)
C11: force (-0.01, 0.05, 0.03); at (2.18, 0.59, 0.84)
C12: force (0.03, -0.04, -0.01); at (1.38, 0.72, -1.52)
H13: force (0.00, 0.00, 0.00); at (-3.31, -2.10, 1.55)
H14: force (0.00, 0.00, 0.00); at (-2.65, -1.02, 0.20)
H15: force (0.01, -0.01, 0.01); at (-1.20, -2.12, 2.71)
H16: force (0.31, -0.72, -0.15); at (-0.70, -0.73, -0.54)
H17: force (-0.88, -1.35, -2.98); at (-0.48, 1.53, 1.52)
H18: force (0.25, -0.18, 0.24); at (-2.02, 2.76, 0.22)
H19: force (-0.10, -0.03, -0.11); at (-3.07, 2.04, -1.81)
H20: force (0.00, 0.00, 0.00); at (1.83, -2.10, 0.42)
H21: force (-0.02, 0.01, 0.01); at (2.87, -1.45, -0.85)
H22: force (0.00, 0.00, 0.00); at (1.24, -2.00, -1.24)
H23: force (-0.01, 0.00, 0.00); at (2.12, 0.06, 1.79)
H24: force (-0.01, -0.02, 0.01); at (1.88, 1.62, 1.01)
H25: force (0.00, -0.02, -0.02); at (3.22, 0.60, 0.52)
H26: force (-0.02, 0.01, 0.00); at (2.40, 0.74, -1.88)
H27: force (0.00, 0.01, 0.00); at (1.05, 1.74, -1.37)
H28: force (0.01, 0.01, 0.01); at (0.75, 0.26, -2.29)

C1O[C@@H]1[C@@H]1COOO1

Energy above the relaxed shape: 0.69 eV

C1: force (-2.02, 4.10, 0.69); at (0.64, 0.93, -1.30)
O2: force (-2.37, -1.22, -2.61); at (0.14, -0.21, -1.89)
C3: force (2.40, -4.00, 3.59); at (0.89, -0.31, -0.77)
C4: force (-1.14, 2.63, 0.46); at (0.19, -0.81, 0.49)
C5: force (2.41, -1.32, -2.98); at (-1.33, -0.25, 0.68)
O6: force (-0.99, 1.06, 1.71); at (-1.25, 0.50, 1.80)
O7: force (0.02, 0.33, -0.42); at (0.12, 0.92, 1.91)
O8: force (0.22, -1.04, -0.65); at (0.81, -0.29, 1.69)
H9: force (0.60, -0.61, -0.38); at (-0.10, 1.61, -0.82)
H10: force (1.72, 1.18, -1.13); at (1.34, 1.41, -1.88)
H11: force (-0.44, 0.53, 0.18); at (1.86, -0.82, -0.92)
H12: force (0.19, -1.55, 0.29); at (0.22, -1.86, 0.53)
H13: force (-0.53, -0.34, 0.51); at (-1.98, -1.09, 0.80)
H14: force (-0.08, 0.25, 0.73); at (-1.59, 0.24, -0.28)

O/N=C(\C[SiH3])C(F)(F)F

Energy above the relaxed shape: 3.91 eV

O1: force (-0.89, 0.06, 5.97); at (-0.79, -0.29, 2.10)
N2: force (1.13, -1.91, 8.61); at (0.25, -0.93, 1.48)
C3: force (-1.09, 2.60, -11.05); at (0.16, -0.82, 0.32)
C4: force (2.06, 3.78, 13.89); at (-0.82, 0.11, -0.48)
Si5: force (-0.71, -2.27, -3.17); at (-0.14, 1.96, -0.45)
C6: force (-3.02, -5.81, 8.36); at (1.12, -1.48, -0.69)
F7: force (-0.40, -0.43, -1.37); at (0.38, -2.35, -1.36)
F8: force (-0.42, 1.03, -1.18); at (1.98, -2.31, 0.08)
F9: force (3.89, 4.48, -4.67); at (1.76, -0.76, -1.38)
H10: force (0.32, 0.67, -5.68); at (-0.74, -0.49, 3.31)
H11: force (0.17, -0.03, -0.21); at (-1.79, 0.14, 0.03)
H12: force (-1.15, -3.53, -12.73); at (-0.90, -0.10, -1.33)
H13: force (0.76, 1.09, 3.49); at (0.00, 2.44, 0.78)
H14: force (-0.23, -0.09, 0.29); at (1.08, 2.09, -1.29)
H15: force (-0.42, 0.35, -0.53); at (-1.21, 2.76, -1.00)

N#CCSC[C@@H]1CO1

Energy above the relaxed shape: 2.31 eV

N1: force (-0.30, 1.22, -0.56); at (-1.53, -2.26, 1.65)
C2: force (0.91, -3.86, 2.31); at (-1.75, -1.36, 0.93)
C3: force (-4.03, 6.70, -2.81); at (-1.91, -0.45, -0.08)
S4: force (0.59, 0.18, 1.18); at (-1.03, -0.57, -1.67)
C5: force (-2.34, -0.21, -0.55); at (0.69, -0.41, -0.96)
C6: force (2.78, -1.52, -5.39); at (0.96, 0.96, -0.40)
C7: force (1.84, 5.70, -1.66); at (1.81, 0.96, 0.81)
O8: force (-1.60, 1.22, 3.81); at (0.41, 1.22, 0.76)
H9: force (2.72, -0.75, 1.56); at (-3.07, -0.35, -0.53)
H10: force (0.14, -3.14, -1.40); at (-1.84, 0.71, 0.42)
H11: force (1.23, 0.17, -1.14); at (1.27, -0.71, -1.78)
H12: force (0.44, -0.10, 1.19); at (0.69, -1.27, -0.32)
H13: force (-0.12, -1.08, 2.83); at (1.02, 1.71, -1.35)
H14: force (-2.29, -2.09, -0.30); at (2.55, 1.92, 0.95)
H15: force (0.03, -2.44, 0.93); at (2.24, 0.18, 1.32)